Effects of one substituent (calculated, gas phase, 298.15 K, ±2 kJ/mol)

Bond dissociation enthalpy

{"substituent": "cyclopropyl", "molecule": "CC(C)CN(C)C(=O)CC1CC1", "product": "CC(C)C[N]C(=O)CC1CC1 + [CH3]", "bond_dissociation_enthalpy_kj_per_mol": 365.5}
{"substituent": "tert-butyl", "molecule": "CC(C)CN(C)C(=O)CC(C)(C)C", "product": "CC(C)C[N]C(=O)CC(C)(C)C + [CH3]", "bond_dissociation_enthalpy_kj_per_mol": 367.1}
{"substituent": "ethyl", "molecule": "CCCC(=O)N(C)CC(C)C", "product": "CCCC(=O)[N]CC(C)C + [CH3]", "bond_dissociation_enthalpy_kj_per_mol": 368.4}
{"substituent": "isopropyl", "molecule": "CC(C)CC(=O)N(C)CC(C)C", "product": "CC(C)C[N]C(=O)CC(C)C + [CH3]", "bond_dissociation_enthalpy_kj_per_mol": 369.2}
{"substituent": "amino", "molecule": "CC(C)CN(C)C(=O)CN", "product": "CC(C)C[N]C(=O)CN + [CH3]", "bond_dissociation_enthalpy_kj_per_mol": 369.4}
{"substituent": "H", "molecule": "CC(=O)N(C)CC(C)C", "product": "CC(=O)[N]CC(C)C + [CH3]", "bond_dissociation_enthalpy_kj_per_mol": 369.4}
{"substituent": "acetoxy", "molecule": "CC(=O)OCC(=O)N(C)CC(C)C", "product": "CC(=O)OCC(=O)[N]CC(C)C + [CH3]", "bond_dissociation_enthalpy_kj_per_mol": 370.7}
{"substituent": "vinyl", "molecule": "C=CCC(=O)N(C)CC(C)C", "product": "C=CCC(=O)[N]CC(C)C + [CH3]", "bond_dissociation_enthalpy_kj_per_mol": 371.0}
{"substituent": "methoxy", "molecule": "COCC(=O)N(C)CC(C)C", "product": "COCC(=O)[N]CC(C)C + [CH3]", "bond_dissociation_enthalpy_kj_per_mol": 371.5}
{"substituent": "ethynyl", "molecule": "C#CCC(=O)N(C)CC(C)C", "product": "C#CCC(=O)[N]CC(C)C + [CH3]", "bond_dissociation_enthalpy_kj_per_mol": 372.3}
{"substituent": "fluoro", "molecule": "CC(C)CN(C)C(=O)CF", "product": "CC(C)C[N]C(=O)CF + [CH3]", "bond_dissociation_enthalpy_kj_per_mol": 372.3}
{"substituent": "dimethylamino", "molecule": "CC(C)CN(C)C(=O)CN(C)C", "product": "CC(C)C[N]C(=O)CN(C)C + [CH3]", "bond_dissociation_enthalpy_kj_per_mol": 372.7}
{"substituent": "oxiranyl", "molecule": "CC(C)CN(C)C(=O)CC1CO1", "product": "CC(C)C[N]C(=O)CC1CO1 + [CH3]", "bond_dissociation_enthalpy_kj_per_mol": 372.7}
{"substituent": "chloro", "molecule": "CC(C)CN(C)C(=O)CCl", "product": "CC(C)C[N]C(=O)CCl + [CH3]", "bond_dissociation_enthalpy_kj_per_mol": 374.0}
{"substituent": "methylthio", "molecule": "CSCC(=O)N(C)CC(C)C", "product": "CSCC(=O)[N]CC(C)C + [CH3]", "bond_dissociation_enthalpy_kj_per_mol": 374.1}
{"substituent": "hydroxymethyl", "molecule": "CC(C)CN(C)C(=O)CCO", "product": "CC(C)C[N]C(=O)CCO + [CH3]", "bond_dissociation_enthalpy_kj_per_mol": 375.0}
{"substituent": "methoxycarbonyl", "molecule": "COC(=O)CC(=O)N(C)CC(C)C", "product": "COC(=O)CC(=O)[N]CC(C)C + [CH3]", "bond_dissociation_enthalpy_kj_per_mol": 375.9}
{"substituent": "cyano", "molecule": "CC(C)CN(C)C(=O)CC#N", "product": "CC(C)C[N]C(=O)CC#N + [CH3]", "bond_dissociation_enthalpy_kj_per_mol": 376.3}
{"substituent": "hydroxy", "molecule": "CC(C)CN(C)C(=O)CO", "product": "CC(C)C[N]C(=O)CO + [CH3]", "bond_dissociation_enthalpy_kj_per_mol": 377.1}
{"substituent": "acetyl", "molecule": "CC(=O)CC(=O)N(C)CC(C)C", "product": "CC(=O)CC(=O)[N]CC(C)C + [CH3]", "bond_dissociation_enthalpy_kj_per_mol": 379.3}

Hydration of the carbonyl group with O

{"substituent": "H", "molecule": "COC(=O)CCC=O", "product": "COC(=O)CCC(O)O", "reaction_enthalpy_kj_per_mol": -35.1}
{"substituent": "trimethylsilyl", "molecule": "COC(=O)CCC(=O)[Si](C)(C)C", "product": "COC(=O)CCC(O)(O)[Si](C)(C)C", "reaction_enthalpy_kj_per_mol": -26.5}
{"substituent": "4-nitrophenyl", "molecule": "COC(=O)CCC(=O)c1ccc([N+](=O)[O-])cc1", "product": "COC(=O)CCC(O)(O)c1ccc([N+](=O)[O-])cc1", "reaction_enthalpy_kj_per_mol": -25.9}
{"substituent": "oxiranyl", "molecule": "COC(=O)CCC(=O)C1CO1", "product": "COC(=O)CCC(O)(O)C1CO1", "reaction_enthalpy_kj_per_mol": -23.5}
{"substituent": "methyl", "molecule": "COC(=O)CCC(C)=O", "product": "COC(=O)CCC(C)(O)O", "reaction_enthalpy_kj_per_mol": -15.1}
{"substituent": "isopropenyl", "molecule": "C=C(C)C(=O)CCC(=O)OC", "product": "C=C(C)C(O)(O)CCC(=O)OC", "reaction_enthalpy_kj_per_mol": -14.0}

Proton affinity

{"substituent": "trifluoromethyl", "molecule": "C=CN1CC(C(F)(F)F)CC1=O", "product": "C=CN1CC(C(F)(F)F)CC1=[OH+]", "proton_affinity_kj_per_mol": 867.6}
{"substituent": "fluoro", "molecule": "C=CN1CC(F)CC1=O", "product": "C=CN1CC(F)CC1=[OH+]", "proton_affinity_kj_per_mol": 872.7}
{"substituent": "chloro", "molecule": "C=CN1CC(Cl)CC1=O", "product": "C=CN1CC(Cl)CC1=[OH+]", "proton_affinity_kj_per_mol": 873.5}
{"substituent": "methylsulfonyl", "molecule": "C=CN1CC(S(C)(=O)=O)CC1=O", "product": "C=CN1CC(S(C)(=O)=O)CC1=[OH+]", "proton_affinity_kj_per_mol": 874.3}
{"substituent": "bromo", "molecule": "C=CN1CC(Br)CC1=O", "product": "C=CN1CC(Br)CC1=[OH+]", "proton_affinity_kj_per_mol": 874.5}
{"substituent": "ethynyl", "molecule": "C#CC1CC(=O)N(C=C)C1", "product": "C#CC1CC(=[OH+])N(C=C)C1", "proton_affinity_kj_per_mol": 884.0}
{"substituent": "acetoxy", "molecule": "C=CN1CC(OC(C)=O)CC1=O", "product": "C=CN1CC(OC(C)=O)CC1=[OH+]", "proton_affinity_kj_per_mol": 885.4}
{"substituent": "carboxy", "molecule": "C=CN1CC(C(=O)O)CC1=O", "product": "C=CN1CC(C(=O)O)CC1=[OH+]", "proton_affinity_kj_per_mol": 885.7}
{"substituent": "hydroxy", "molecule": "C=CN1CC(O)CC1=O", "product": "C=CN1CC(O)CC1=[OH+]", "proton_affinity_kj_per_mol": 891.1}
{"substituent": "methylthio", "molecule": "C=CN1CC(SC)CC1=O", "product": "C=CN1CC(SC)CC1=[OH+]", "proton_affinity_kj_per_mol": 891.3}
{"substituent": "H", "molecule": "C=CN1CCCC1=O", "product": "C=CN1CCCC1=[OH+]", "proton_affinity_kj_per_mol": 891.7}
{"substituent": "acetyl", "molecule": "C=CN1CC(C(C)=O)CC1=O", "product": "C=CN1CC(C(C)=O)CC1=[OH+]", "proton_affinity_kj_per_mol": 893.7}
{"substituent": "methyl", "molecule": "C=CN1CC(C)CC1=O", "product": "C=CN1CC(C)CC1=[OH+]", "proton_affinity_kj_per_mol": 895.9}
{"substituent": "ethyl", "molecule": "C=CN1CC(CC)CC1=O", "product": "C=CN1CC(CC)CC1=[OH+]", "proton_affinity_kj_per_mol": 898.8}
{"substituent": "carbamoyl", "molecule": "C=CN1CC(C(N)=O)CC1=O", "product": "C=CN1CC(C(N)=O)CC1=[OH+]", "proton_affinity_kj_per_mol": 899.4}
{"substituent": "amino", "molecule": "C=CN1CC(N)CC1=O", "product": "C=CN1CC(N)CC1=[OH+]", "proton_affinity_kj_per_mol": 900.5}
{"substituent": "isopropyl", "molecule": "C=CN1CC(C(C)C)CC1=O", "product": "C=CN1CC(C(C)C)CC1=[OH+]", "proton_affinity_kj_per_mol": 900.8}
{"substituent": "tert-butyl", "molecule": "C=CN1CC(C(C)(C)C)CC1=O", "product": "C=CN1CC(C(C)(C)C)CC1=[OH+]", "proton_affinity_kj_per_mol": 904.0}
{"substituent": "benzyl", "molecule": "C=CN1CC(Cc2ccccc2)CC1=O", "product": "C=CN1CC(Cc2ccccc2)CC1=[OH+]", "proton_affinity_kj_per_mol": 910.1}
{"substituent": "aminomethyl", "molecule": "C=CN1CC(CN)CC1=O", "product": "C=CN1CC(CN)CC1=[OH+]", "proton_affinity_kj_per_mol": 911.2}